## Calculated bond dissociation enthalpies (gas phase, 298.15 K, ±3 kJ/mol)

### OC(O)(CC1CC1)c1ccc(C(F)(F)F)cc1

bond: radicals formed, bond dissociation enthalpy (kJ/mol)
C-C: O[C](O)c1ccc(C(F)(F)F)cc1 + [CH2]C1CC1, 319
C-O: [OH] + O[C](CC1CC1)c1ccc(C(F)(F)F)cc1, 369
C-H: OC(O)([CH]C1CC1)c1ccc(C(F)(F)F)cc1 + [H], 412
C-C: [CH2]C(O)(O)c1ccc(C(F)(F)F)cc1 + [CH]1CC1, 424
C-C: O[C](O)CC1CC1 + FC(F)(F)c1cc[c]cc1, 431
C-H: OC(O)(C[C]1CC1)c1ccc(C(F)(F)F)cc1 + [H], 449
O-H: [O]C(O)(CC1CC1)c1ccc(C(F)(F)F)cc1 + [H], 452
C-H: OC(O)(CC1[CH]C1)c1ccc(C(F)(F)F)cc1 + [H], 456
C-C: OC(O)(CC1CC1)c1cc[c]cc1 + F[C](F)F, 464
C-H: OC(O)(CC1CC1)c1[c]cc(C(F)(F)F)cc1 + [H], 476
C-H: OC(O)(CC1CC1)c1c[c]c(C(F)(F)F)cc1 + [H], 477
C-F: OC(O)(CC1CC1)c1ccc([C](F)F)cc1 + [F], 502

### OC(O)(CCCl)Oc1ccccc1

C-O: O[C](O)CCCl + [O]c1ccccc1, 303
C-Cl: [CH2]CC(O)(O)Oc1ccccc1 + [Cl], 358
C-C: O[C](O)Oc1ccccc1 + [CH2]CCl, 381
C-C: [CH2]C(O)(O)Oc1ccccc1 + [CH2]Cl, 384
C-H: OC(O)(C[CH]Cl)Oc1ccccc1 + [H], 412
C-H: OC(O)([CH]CCl)Oc1ccccc1 + [H], 420
C-O: [OH] + O[C](CCCl)Oc1ccccc1, 428
C-O: [O]C(O)(O)CCCl + [c]1ccccc1, 438
C-H: OC(O)(CCCl)Oc1c[c]ccc1 + [H], 471
O-H: [O]C(O)(CCCl)Oc1ccccc1 + [H], 471
C-H: OC(O)(CCCl)Oc1cc[c]cc1 + [H], 474
C-H: OC(O)(CCCl)Oc1[c]cccc1 + [H], 478

### OC(O)(CCc1ccccc1)c1ccncc1

C-C: O[C](O)c1ccncc1 + [CH2]Cc1ccccc1, 331
C-C: [CH2]C(O)(O)c1ccncc1 + [CH2]c1ccccc1, 335
C-O: [OH] + O[C](CCc1ccccc1)c1ccncc1, 366
C-H: OC(O)(C[CH]c1ccccc1)c1ccncc1 + [H], 372
C-C: O[C](O)CCc1ccccc1 + [c]1ccncc1, 417
C-H: OC(O)([CH]Cc1ccccc1)c1ccncc1 + [H], 421
C-C: [CH2]CC(O)(O)c1ccncc1 + [c]1ccccc1, 431
C-H: OC(O)(CCc1ccccc1)c1c[c]ncc1 + [H], 449
O-H: [O]C(O)(CCc1ccccc1)c1ccncc1 + [H], 451
C-H: OC(O)(CCc1[c]cccc1)c1ccncc1 + [H], 471
C-H: OC(O)(CCc1c[c]ccc1)c1ccncc1 + [H], 471
C-H: OC(O)(CCc1cc[c]cc1)c1ccncc1 + [H], 473
C-H: OC(O)(CCc1ccccc1)c1[c]cncc1 + [H], 478